## Conformers, calculated (isolated molecules, atoms numbered as in the SMILES, hydrogens last, from a machine-learned potential, ±0.1 kcal/mol)

### CCNC(=O)C(N)N

| conformer | shape | ΔE (kcal/mol) |
| --- | --- | --- |
| 1 | C1-C2-N3-C4 82°; C2-N3-C4-O5 3°; N3-C4-C6-N7 147°; C4-C6-N7-H16 151°; C4-C6-N8-H18 -158°; hydrogen bond N7-H···O5 2.19 Å | 0.00 |
| 2 | C1-C2-N3-C4 85°; C2-N3-C4-O5 3°; N3-C4-C6-N7 -143°; C4-C6-N7-H16 -32°; C4-C6-N8-H18 159°; hydrogen bond N7-H···O5 2.20 Å | 0.06 |
| 3 | C1-C2-N3-C4 160°; C2-N3-C4-O5 -2°; N3-C4-C6-N7 -148°; C4-C6-N7-H16 -31°; C4-C6-N8-H18 159°; hydrogen bond N7-H···O5 2.19 Å | 0.56 |
| 4 | C1-C2-N3-C4 -83°; C2-N3-C4-O5 -4°; N3-C4-C6-N7 23°; C4-C6-N7-H16 -173°; C4-C6-N8-H18 -62° | 1.35 |
| 5 | C1-C2-N3-C4 84°; C2-N3-C4-O5 5°; N3-C4-C6-N7 -15°; C4-C6-N7-H16 166°; C4-C6-N8-H18 -57° | 1.50 |

### FC(F)(F)[C@@H]1CCC[C@H](Br)C1

| conformer | shape | ΔE (kcal/mol) |
| --- | --- | --- |
| 1 | F1-C2-C5-C6 -58°; C2 on C5 equatorial; Br10 on C9 equatorial | 0.00 |
| 2 | F1-C2-C5-C6 -69°; C2 on C5 axial; Br10 on C9 axial | 5.79 |
| 3 | F1-C2-C5-C6 -55° | 5.98 |

### C#CCC/C(=N\O)[N+](=O)[O-]

| conformer | shape | ΔE (kcal/mol) |
| --- | --- | --- |
| 1 | C2-C3-C4-C5 -178°; C3-C4-C5-N6 86°; C5-N6-O7-H16 179°; C4-C5-N8-O9 20° | 0.00 |
| 2 | C2-C3-C4-C5 -57°; C3-C4-C5-N6 117°; C5-N6-O7-H16 -180°; C4-C5-N8-O9 162° | 0.18 |
| 3 | C2-C3-C4-C5 58°; C3-C4-C5-N6 82°; C5-N6-O7-H16 178°; C4-C5-N8-O9 -27° | 0.34 |

### CC#C/C=C/N(C)CC(=O)OC

| conformer | shape | ΔE (kcal/mol) |
| --- | --- | --- |
| 1 | C4-C5-N6-C7 -8°; C5-N6-C8-C9 79°; N6-C8-C9-O10 1°; C8-C9-O11-C12 -180° | 0.00 |
| 2 | C4-C5-N6-C7 8°; C5-N6-C8-C9 -77°; N6-C8-C9-O10 -5°; C8-C9-O11-C12 180° | 0.03 |
| 3 | C4-C5-N6-C7 156°; C5-N6-C8-C9 71°; N6-C8-C9-O10 21°; C8-C9-O11-C12 -178° | 0.05 |
| 4 | C4-C5-N6-C7 156°; C5-N6-C8-C9 70°; N6-C8-C9-O10 23°; C8-C9-O11-C12 -178° | 0.06 |
| 5 | C4-C5-N6-C7 7°; C5-N6-C8-C9 -79°; N6-C8-C9-O10 -174°; C8-C9-O11-C12 179° | 0.50 |

### CC#C/C=C\N(C)CC(=O)OC

| conformer | shape | ΔE (kcal/mol) |
| --- | --- | --- |
| 1 | C4-C5-N6-C7 155°; C5-N6-C8-C9 73°; N6-C8-C9-O10 11°; C8-C9-O11-C12 178° | 0.00 |
| 2 | C4-C5-N6-C7 -156°; C5-N6-C8-C9 -73°; N6-C8-C9-O10 -11°; C8-C9-O11-C12 -178° | 0.15 |
| 3 | C4-C5-N6-C7 12°; C5-N6-C8-C9 -80°; N6-C8-C9-O10 3°; C8-C9-O11-C12 -179° | 2.44 |
| 4 | C4-C5-N6-C7 -12°; C5-N6-C8-C9 84°; N6-C8-C9-O10 108°; C8-C9-O11-C12 176° | 3.31 |

### C=CCCCCC(F)(F)F

| conformer | shape | ΔE (kcal/mol) |
| --- | --- | --- |
| 1 | C1-C2-C3-C4 -119°; C2-C3-C4-C5 65°; C3-C4-C5-C6 178°; C4-C5-C6-C7 -179°; C5-C6-C7-F8 -60° | 0.00 |
| 2 | C1-C2-C3-C4 117°; C2-C3-C4-C5 179°; C3-C4-C5-C6 180°; C4-C5-C6-C7 -180°; C5-C6-C7-F8 60° | 0.02 |
| 3 | C1-C2-C3-C4 121°; C2-C3-C4-C5 -58°; C3-C4-C5-C6 -61°; C4-C5-C6-C7 -175°; C5-C6-C7-F8 60° | 0.16 |
| 4 | C1-C2-C3-C4 118°; C2-C3-C4-C5 174°; C3-C4-C5-C6 65°; C4-C5-C6-C7 176°; C5-C6-C7-F8 180° | 0.55 |
| 5 | C1-C2-C3-C4 113°; C2-C3-C4-C5 64°; C3-C4-C5-C6 177°; C4-C5-C6-C7 -179°; C5-C6-C7-F8 -60° | 0.57 |